# Effects of one substituent, computed (gas phase, 298.15 K, ±2 kJ/mol)

## Bond dissociation enthalpy

| substituent | molecule | product | bond dissociation enthalpy (kJ/mol) |
| --- | --- | --- | --- |
| dimethylamino | CN(C)COC(=O)NCc1ccccc1 | CN(C)CO[C]=O + [NH]Cc1ccccc1 | 421 |
| amino | NCOC(=O)NCc1ccccc1 | NCO[C]=O + [NH]Cc1ccccc1 | 421 |
| tert-butyl | CC(C)(C)COC(=O)NCc1ccccc1 | CC(C)(C)CO[C]=O + [NH]Cc1ccccc1 | 425 |
| ethyl | CCCOC(=O)NCc1ccccc1 | CCCO[C]=O + [NH]Cc1ccccc1 | 426 |
| methyl | CCOC(=O)NCc1ccccc1 | CCO[C]=O + [NH]Cc1ccccc1 | 426 |
| isopropyl | CC(C)COC(=O)NCc1ccccc1 | CC(C)CO[C]=O + [NH]Cc1ccccc1 | 426 |
| methoxy | COCOC(=O)NCc1ccccc1 | COCO[C]=O + [NH]Cc1ccccc1 | 426 |
| cyclopropyl | O=C(NCc1ccccc1)OCC1CC1 | O=[C]OCC1CC1 + [NH]Cc1ccccc1 | 427 |
| H | COC(=O)NCc1ccccc1 | CO[C]=O + [NH]Cc1ccccc1 | 427 |
| aminomethyl | NCCOC(=O)NCc1ccccc1 | NCCO[C]=O + [NH]Cc1ccccc1 | 427 |
| vinyl | C=CCOC(=O)NCc1ccccc1 | C=CCO[C]=O + [NH]Cc1ccccc1 | 428 |
| methylthio | CSCOC(=O)NCc1ccccc1 | CSCO[C]=O + [NH]Cc1ccccc1 | 428 |
| acetoxy | CC(=O)OCOC(=O)NCc1ccccc1 | CC(=O)OCO[C]=O + [NH]Cc1ccccc1 | 428 |
| phenyl | O=C(NCc1ccccc1)OCc1ccccc1 | O=[C]OCc1ccccc1 + [NH]Cc1ccccc1 | 429 |
| ethynyl | C#CCOC(=O)NCc1ccccc1 | C#CCO[C]=O + [NH]Cc1ccccc1 | 430 |
| hydroxymethyl | O=C(NCc1ccccc1)OCCO | O=[C]OCCO + [NH]Cc1ccccc1 | 432 |
| mercapto | O=C(NCc1ccccc1)OCS | O=[C]OCS + [NH]Cc1ccccc1 | 432 |
| fluoro | O=C(NCc1ccccc1)OCF | O=[C]OCF + [NH]Cc1ccccc1 | 432 |
| carbamoyl | NC(=O)COC(=O)NCc1ccccc1 | NC(=O)CO[C]=O + [NH]Cc1ccccc1 | 433 |
| chloro | O=C(NCc1ccccc1)OCCl | O=[C]OCCl + [NH]Cc1ccccc1 | 434 |
| hydroxy | O=C(NCc1ccccc1)OCO | O=[C]OCO + [NH]Cc1ccccc1 | 435 |
| bromo | O=C(NCc1ccccc1)OCBr | O=[C]OCBr + [NH]Cc1ccccc1 | 435 |
| acetamido | CC(=O)NCOC(=O)NCc1ccccc1 | CC(=O)NCO[C]=O + [NH]Cc1ccccc1 | 436 |
| acetyl | CC(=O)COC(=O)NCc1ccccc1 | CC(=O)CO[C]=O + [NH]Cc1ccccc1 | 436 |
| trifluoromethyl | O=C(NCc1ccccc1)OCC(F)(F)F | O=[C]OCC(F)(F)F + [NH]Cc1ccccc1 | 437 |
| methoxycarbonyl | COC(=O)COC(=O)NCc1ccccc1 | COC(=O)CO[C]=O + [NH]Cc1ccccc1 | 439 |
| formyl | O=CCOC(=O)NCc1ccccc1 | O=[C]OCC=O + [NH]Cc1ccccc1 | 439 |
| cyano | N#CCOC(=O)NCc1ccccc1 | N#CCO[C]=O + [NH]Cc1ccccc1 | 439 |
| carboxy | O=C(O)COC(=O)NCc1ccccc1 | O=[C]OCC(=O)O + [NH]Cc1ccccc1 | 439 |
| methylsulfonyl | CS(=O)(=O)COC(=O)NCc1ccccc1 | CS(=O)(=O)CO[C]=O + [NH]Cc1ccccc1 | 441 |
| nitro | O=C(NCc1ccccc1)OC[N+](=O)[O-] | O=[C]OC[N+](=O)[O-] + [NH]Cc1ccccc1 | 450 |

## Loss of carbon dioxide

| substituent | molecule | product | reaction enthalpy (kJ/mol) |
| --- | --- | --- | --- |
| fluoro | O=C(O)CCF | CCF + O=C=O | -34 |
| chloro | O=C(O)CCCl | CCCl + O=C=O | -33 |
| acetoxy | CC(=O)OCCC(=O)O | CCOC(C)=O + O=C=O | -32 |
| cyano | N#CCCC(=O)O | CCC#N + O=C=O | -32 |
| trifluoromethyl | O=C(O)CCC(F)(F)F | CCC(F)(F)F + O=C=O | -32 |
| nitro | O=C(O)CC[N+](=O)[O-] | CC[N+](=O)[O-] + O=C=O | -31 |
| methylsulfinyl | CS(=O)CCC(=O)O | CCS(C)=O + O=C=O | -31 |
| methylsulfonyl | CS(=O)(=O)CCC(=O)O | CCS(C)(=O)=O + O=C=O | -30 |
| methoxy | COCCC(=O)O | CCOC + O=C=O | -30 |
| difluoromethyl | O=C(O)CCC(F)F | CCC(F)F + O=C=O | -30 |
| methylthio | CSCCC(=O)O | CCSC + O=C=O | -29 |
| ethynyl | C#CCCC(=O)O | C#CCC + O=C=O | -29 |
| propynyl | CC#CCCC(=O)O | CC#CCC + O=C=O | -28 |
| 2-furyl | O=C(O)CCc1ccco1 | CCc1ccco1 + O=C=O | -28 |
| 4-pyridyl | O=C(O)CCc1ccncc1 | CCc1ccncc1 + O=C=O | -27 |
| isopropenyl | C=C(C)CCC(=O)O | C=C(C)CC + O=C=O | -27 |
| vinyl | C=CCCC(=O)O | C=CCC + O=C=O | -27 |
| dimethylphosphino | CP(C)CCC(=O)O | CCP(C)C + O=C=O | -27 |
| 4-(trifluoromethyl)phenyl | O=C(O)CCc1ccc(C(F)(F)F)cc1 | CCc1ccc(C(F)(F)F)cc1 + O=C=O | -27 |
| silyl | O=C(O)CC[SiH3] | CC[SiH3] + O=C=O | -27 |
| tert-butyl | CC(C)(C)CCC(=O)O | CCC(C)(C)C + O=C=O | -27 |
| carboxy | O=C(O)CCC(=O)O | CCC(=O)O + O=C=O | -26 |
| isopropyl | CC(C)CCC(=O)O | CCC(C)C + O=C=O | -26 |
| H | CCC(=O)O | CC + O=C=O | -26 |
| formyl | O=CCCC(=O)O | CCC=O + O=C=O | -26 |
| 4-fluorophenyl | O=C(O)CCc1ccc(F)cc1 | CCc1ccc(F)cc1 + O=C=O | -26 |
| cyanomethyl | N#CCCCC(=O)O | CCCC#N + O=C=O | -26 |
| cyclopropyl | O=C(O)CCC1CC1 | CCC1CC1 + O=C=O | -26 |
| fluoromethyl | O=C(O)CCCF | CCCF + O=C=O | -26 |
| oxiranyl | O=C(O)CCC1CO1 | CCC1CO1 + O=C=O | -26 |
| mercapto | O=C(O)CCS | CCS + O=C=O | -26 |
| 4-aminophenyl | Nc1ccc(CCC(=O)O)cc1 | CCc1ccc(N)cc1 + O=C=O | -25 |
| 4-methoxyphenyl | COc1ccc(CCC(=O)O)cc1 | CCc1ccc(OC)cc1 + O=C=O | -25 |
| methoxycarbonyl | COC(=O)CCC(=O)O | CCC(=O)OC + O=C=O | -25 |
| propargyl | C#CCCCC(=O)O | C#CCCC + O=C=O | -25 |
| 2-oxopropyl | CC(=O)CCCC(=O)O | CCCC(C)=O + O=C=O | -23 |
| acetyl | CC(=O)CCC(=O)O | CCC(C)=O + O=C=O | -23 |
| amino | NCCC(=O)O | CCN + O=C=O | -22 |
| acetamido | CC(=O)NCCC(=O)O | CCNC(C)=O + O=C=O | -19 |
| 2-hydroxyethyl | O=C(O)CCCCO | CCCCO + O=C=O | -18 |

## Proton affinity

| substituent | molecule | product | proton affinity (kJ/mol) |
| --- | --- | --- | --- |
| cyano | CSC(=O)CC#N | C[SH+]C(=O)CC#N | 749 |
| trifluoromethoxy | CSC(=O)COC(F)(F)F | C[SH+]C(=O)COC(F)(F)F | 761 |
| difluoromethyl | CSC(=O)CC(F)F | C[SH+]C(=O)CC(F)F | 772 |
| chloro | CSC(=O)CCl | C[SH+]C(=O)CCl | 773 |
| bromo | CSC(=O)CBr | C[SH+]C(=O)CBr | 774 |
| 4-nitrophenyl | CSC(=O)Cc1ccc([N+](=O)[O-])cc1 | C[SH+]C(=O)Cc1ccc([N+](=O)[O-])cc1 | 780 |
| H | CSC(C)=O | C[SH+]C(C)=O | 782 |
| chloromethyl | CSC(=O)CCCl | C[SH+]C(=O)CCCl | 784 |
| ethynyl | C#CCC(=O)SC | C#CCC(=O)[SH+]C | 784 |
| formyl | CSC(=O)CC=O | C[SH+]C(=O)CC=O | 786 |
| hydroxy | CSC(=O)CO | C[SH+]C(=O)CO | 787 |
| 4-pyridyl | CSC(=O)Cc1ccncc1 | C[SH+]C(=O)Cc1ccncc1 | 790 |
| carboxy | CSC(=O)CC(=O)O | C[SH+]C(=O)CC(=O)O | 794 |
| acetoxy | CSC(=O)COC(C)=O | C[SH+]C(=O)COC(C)=O | 795 |
| silyl | CSC(=O)C[SiH3] | C[SH+]C(=O)C[SiH3] | 795 |
| ethyl | CCCC(=O)SC | CCCC(=O)[SH+]C | 797 |
| vinyl | C=CCC(=O)SC | C=CCC(=O)[SH+]C | 798 |
| methylthio | CSCC(=O)SC | CSCC(=O)[SH+]C | 801 |
| propargyl | C#CCCC(=O)SC | C#CCCC(=O)[SH+]C | 801 |
| cyclobutyl | CSC(=O)CC1CCC1 | C[SH+]C(=O)CC1CCC1 | 802 |
| methoxy | COCC(=O)SC | COCC(=O)[SH+]C | 802 |
| cyclopropyl | CSC(=O)CC1CC1 | C[SH+]C(=O)CC1CC1 | 803 |
| allyl | C=CCCC(=O)SC | C=CCCC(=O)[SH+]C | 804 |
| 4-fluorophenyl | CSC(=O)Cc1ccc(F)cc1 | C[SH+]C(=O)Cc1ccc(F)cc1 | 804 |
| isopropenyl | C=C(C)CC(=O)SC | C=C(C)CC(=O)[SH+]C | 804 |
| propynyl | CC#CCC(=O)SC | CC#CCC(=O)[SH+]C | 806 |
| hydroxymethyl | CSC(=O)CCO | C[SH+]C(=O)CCO | 806 |
| acetyl | CSC(=O)CC(C)=O | C[SH+]C(=O)CC(C)=O | 806 |
| 2-furyl | CSC(=O)Cc1ccco1 | C[SH+]C(=O)Cc1ccco1 | 808 |
| oxiranyl | CSC(=O)CC1CO1 | C[SH+]C(=O)CC1CO1 | 809 |
| dimethylphosphino | CSC(=O)CP(C)C | C[SH+]C(=O)CP(C)C | 813 |
| phenyl | CSC(=O)Cc1ccccc1 | C[SH+]C(=O)Cc1ccccc1 | 815 |
| acetamido | CSC(=O)CNC(C)=O | C[SH+]C(=O)CNC(C)=O | 815 |
| carboxymethyl | CSC(=O)CCC(=O)O | C[SH+]C(=O)CCC(=O)O | 816 |
| 2-hydroxyethyl | CSC(=O)CCCO | C[SH+]C(=O)CCCO | 819 |
| methoxymethyl | COCCC(=O)SC | COCCC(=O)[SH+]C | 820 |
| 4-methylphenyl | CSC(=O)Cc1ccc(C)cc1 | C[SH+]C(=O)Cc1ccc(C)cc1 | 822 |
| trimethylsilyl | CSC(=O)C[Si](C)(C)C | C[SH+]C(=O)C[Si](C)(C)C | 822 |
| benzyl | CSC(=O)CCc1ccccc1 | C[SH+]C(=O)CCc1ccccc1 | 824 |
| 2-oxopropyl | CSC(=O)CCC(C)=O | C[SH+]C(=O)CCC(C)=O | 828 |